**Computed bond lengths and angles (isolated molecules, atoms numbered as in the SMILES, hydrogens last)**

**CN(c1ccccc1O)[C@@]12CCCS[C@@H]1CCC[C@H]([N+](=O)[O-])CO2**

| bond | length (Å) |
| --- | --- |
| C1-N2 | 1.464 |
| N2-C3 | 1.439 |
| C3:C4 | 1.396 |
| C4:C5 | 1.390 |
| C5:C6 | 1.392 |
| C6:C7 | 1.387 |
| C7:C8 | 1.393 |
| C8-O9 | 1.351 |
| N2-C10 | 1.447 |
| C10-C11 | 1.533 |
| C11-C12 | 1.524 |
| C12-C13 | 1.520 |
| C13-S14 | 1.805 |
| S14-C15 | 1.823 |
| C15-C16 | 1.540 |
| C16-C17 | 1.532 |
| C17-C18 | 1.525 |
| C18-C19 | 1.524 |
| C19-N20 | 1.506 |
| N20=O21 | 1.220 |
| N20-O22 | 1.224 |
| C19-C23 | 1.528 |
| C23-O24 | 1.412 |
| C8:C3 | 1.402 |
| C15-C10 | 1.552 |
| O24-C10 | 1.452 |
| C1-H25 | 1.088 |
| C1-H26 | 1.094 |
| C1-H27 | 1.087 |
| C4-H28 | 1.079 |
| C5-H29 | 1.081 |
| C6-H30 | 1.081 |
| C7-H31 | 1.080 |
| O9-H32 | 0.970 |
| C11-H33 | 1.089 |
| C11-H34 | 1.090 |
| C12-H35 | 1.092 |
| C12-H36 | 1.091 |
| C13-H37 | 1.089 |
| C13-H38 | 1.092 |
| C15-H39 | 1.092 |
| C16-H40 | 1.090 |
| C16-H41 | 1.088 |
| C17-H42 | 1.092 |
| C17-H43 | 1.092 |
| C18-H44 | 1.090 |
| C18-H45 | 1.091 |
| C19-H46 | 1.087 |
| C23-H47 | 1.092 |
| C23-H48 | 1.082 |

| angle | value (degrees) |
| --- | --- |
| C1-N2-C3 | 110.6 |
| C1-N2-C10 | 115.7 |
| C3-N2-C10 | 117.6 |
| N2-C3-C4 | 124.4 |
| N2-C3-C8 | 116.5 |
| C4-C3-C8 | 118.9 |
| C3-C4-C5 | 120.7 |
| C4-C5-C6 | 119.7 |
| C5-C6-C7 | 120.4 |
| C6-C7-C8 | 119.9 |
| C7-C8-O9 | 118.7 |
| C7-C8-C3 | 120.4 |
| O9-C8-C3 | 120.9 |
| N2-C10-C11 | 110.4 |

**CN(c1ccccc1O)[C@@]12CCCS[C@H]1CCC[C@@H]([N+](=O)[O-])CO2**

| bond | length (Å) |
| --- | --- |
| C1-N2 | 1.469 |
| N2-C3 | 1.442 |
| C3:C4 | 1.396 |
| C4:C5 | 1.389 |
| C5:C6 | 1.393 |
| C6:C7 | 1.387 |
| C7:C8 | 1.394 |
| C8-O9 | 1.350 |
| N2-C10 | 1.449 |
| C10-C11 | 1.536 |
| C11-C12 | 1.525 |
| C12-C13 | 1.519 |
| C13-S14 | 1.805 |
| S14-C15 | 1.821 |
| C15-C16 | 1.537 |
| C16-C17 | 1.536 |
| C17-C18 | 1.535 |
| C18-C19 | 1.516 |
| C19-N20 | 1.515 |
| N20=O21 | 1.223 |
| N20-O22 | 1.219 |
| C19-C23 | 1.520 |
| C23-O24 | 1.409 |
| C8:C3 | 1.400 |
| C15-C10 | 1.554 |
| O24-C10 | 1.442 |
| C1-H25 | 1.087 |
| C1-H26 | 1.087 |
| C1-H27 | 1.094 |
| C4-H28 | 1.080 |
| C5-H29 | 1.080 |
| C6-H30 | 1.081 |
| C7-H31 | 1.080 |
| O9-H32 | 0.971 |
| C11-H33 | 1.088 |
| C11-H34 | 1.093 |
| C12-H35 | 1.090 |
| C12-H36 | 1.092 |
| C13-H37 | 1.089 |
| C13-H38 | 1.092 |
| C15-H39 | 1.093 |
| C16-H40 | 1.092 |
| C16-H41 | 1.088 |
| C17-H42 | 1.095 |
| C17-H43 | 1.090 |
| C18-H44 | 1.090 |
| C18-H45 | 1.086 |
| C19-H46 | 1.090 |
| C23-H47 | 1.089 |
| C23-H48 | 1.092 |

| angle | value (degrees) |
| --- | --- |
| C1-N2-C3 | 109.3 |
| C1-N2-C10 | 114.8 |
| C3-N2-C10 | 117.8 |
| N2-C3-C4 | 123.4 |
| N2-C3-C8 | 117.2 |
| C4-C3-C8 | 119.1 |
| C3-C4-C5 | 120.7 |
| C4-C5-C6 | 119.6 |
| C5-C6-C7 | 120.4 |
| C6-C7-C8 | 119.9 |
| C7-C8-O9 | 118.3 |
| C7-C8-C3 | 120.2 |
| O9-C8-C3 | 121.5 |
| N2-C10-C11 | 110.2 |

**CN(c1ccccc1O)[C@@]12CCCS[C@H]1CCC[C@H]([N+](=O)[O-])CO2**

| bond | length (Å) |
| --- | --- |
| C1-N2 | 1.463 |
| N2-C3 | 1.431 |
| C3:C4 | 1.393 |
| C4:C5 | 1.391 |
| C5:C6 | 1.392 |
| C6:C7 | 1.389 |
| C7:C8 | 1.390 |
| C8-O9 | 1.355 |
| N2-C10 | 1.437 |
| C10-C11 | 1.533 |
| C11-C12 | 1.529 |
| C12-C13 | 1.523 |
| C13-S14 | 1.810 |
| S14-C15 | 1.808 |
| C15-C16 | 1.535 |
| C16-C17 | 1.525 |
| C17-C18 | 1.531 |
| C18-C19 | 1.532 |
| C19-N20 | 1.500 |
| N20=O21 | 1.224 |
| N20-O22 | 1.220 |
| C19-C23 | 1.542 |
| C23-O24 | 1.411 |
| C8:C3 | 1.401 |
| C15-C10 | 1.548 |
| O24-C10 | 1.451 |
| C1-H25 | 1.088 |
| C1-H26 | 1.087 |
| C1-H27 | 1.093 |
| C4-H28 | 1.080 |
| C5-H29 | 1.080 |
| C6-H30 | 1.081 |
| C7-H31 | 1.080 |
| O9-H32 | 0.973 |
| C11-H33 | 1.089 |
| C11-H34 | 1.091 |
| C12-H35 | 1.093 |
| C12-H36 | 1.089 |
| C13-H37 | 1.092 |
| C13-H38 | 1.089 |
| C15-H39 | 1.093 |
| C16-H40 | 1.087 |
| C16-H41 | 1.091 |
| C17-H42 | 1.092 |
| C17-H43 | 1.091 |
| C18-H44 | 1.091 |
| C18-H45 | 1.090 |
| C19-H46 | 1.087 |
| C23-H47 | 1.091 |
| C23-H48 | 1.089 |

| angle | value (degrees) |
| --- | --- |
| C1-N2-C3 | 111.7 |
| C1-N2-C10 | 118.1 |
| C3-N2-C10 | 118.3 |
| N2-C3-C4 | 125.4 |
| N2-C3-C8 | 115.0 |
| C4-C3-C8 | 119.5 |
| C3-C4-C5 | 120.1 |
| C4-C5-C6 | 119.8 |
| C5-C6-C7 | 120.7 |
| C6-C7-C8 | 119.3 |
| C7-C8-O9 | 119.7 |
| C7-C8-C3 | 120.5 |
| O9-C8-C3 | 119.7 |
| N2-C10-C11 | 109.9 |

**C#CNS(=O)(=O)c1ncnc(CBr)n1**

| bond | length (Å) |
| --- | --- |
| C1#C2 | 1.202 |
| C2-N3 | 1.357 |
| N3-S4 | 1.649 |
| S4=O5 | 1.413 |
| S4=O6 | 1.421 |
| S4-C7 | 1.802 |
| C7:N8 | 1.322 |
| N8:C9 | 1.334 |
| C9:N10 | 1.330 |
| N10:C11 | 1.334 |
| C11-C12 | 1.489 |
| C12-Br13 | 1.943 |
| C11:N14 | 1.337 |
| N14:C7 | 1.324 |
| C1-H15 | 1.061 |
| N3-H16 | 1.011 |
| C9-H17 | 1.081 |
| C12-H18 | 1.083 |
| C12-H19 | 1.083 |

| angle | value (degrees) |
| --- | --- |
| C1-C2-N3 | 178.7 |
| C2-N3-S4 | 119.0 |
| N3-S4-O5 | 108.4 |
| N3-S4-O6 | 105.4 |
| N3-S4-C7 | 103.0 |
| O5-S4-O6 | 123.7 |
| O5-S4-C7 | 108.1 |
| O6-S4-C7 | 106.4 |
| S4-C7-N8 | 117.0 |
| S4-C7-N14 | 115.4 |
| N8-C7-N14 | 127.6 |
| C7-N8-C9 | 113.1 |
| N8-C9-N10 | 125.8 |
| C9-N10-C11 | 114.9 |